Computed reaction thermochemistry (gas phase, 298.15 K, machine-learned potential, ±0.02 eV):

reaction,type,reaction enthalpy (eV)
[N-]=[N+]=CCC=O + hydrogen cyanide (C#N) = N#CC(O)CC=[N+]=[N-],addition of hydrogen cyanide to the carbonyl group,-0.642
[N-]=[N+]=CCC=O + methane (C) = diazomethane (C=[N+]=[N-]) + propanal (CCC=O),exchange of groups with methane,0.040